Binding of pairs of molecules (computed, isolated molecules, best geometry found, against the relaxed molecules far apart, ±0.1 kcal/mol)

pair: energy gained on contact (kcal/mol)
BCC#C with CC(C)=O (acetone): 4.4
N=C(N)CC=O with C1CCOC1 (tetrahydrofuran): 6.3
O=c1cccc[nH]1 (2-pyridone) with NO (hydroxylamine): 11.1